## Computed geometry (isolated molecules, Å, at the energy minimum)

28
C12H13NO2
C -0.6153 -1.9014 2.1101
H 1.9825 1.8839 -0.0042
C 1.4487 2.7583 0.3419
H 0.0473 2.6288 -4.5573
H -0.8588 -0.8765 2.3527
C 0.3402 -3.5747 0.7206
H 0.8354 -3.8980 -0.1849
H 0.4989 1.1436 -3.5441
C 0.0126 -2.2304 0.9044
C 0.3383 -1.2499 -0.1280
O 0.2918 2.4706 1.1450
H 0.2704 -5.5454 1.5653
H -0.9494 3.6754 -2.6076
H -1.0081 0.2890 0.4701
C -0.5441 2.0765 -1.1696
H 2.0442 3.5904 0.6916
H 1.0730 -1.5267 -0.8736
H -0.2744 4.0201 -0.1816
H -1.3808 -2.6562 3.9623
C 0.0203 -4.5011 1.7038
O 0.0999 0.8172 -1.2015
C -0.8963 -2.9028 3.0261
C 0.0482 2.1225 -3.6038
C -0.2433 -0.0504 -0.2155
C 0.1028 3.0023 -0.1617
N -0.5942 -4.1936 2.8482
H -1.5914 1.9357 -0.8744
C -0.4983 2.6929 -2.5341

Structure: C=C[C@@H](O/C=C/c1ccncc1)[C@@H]1CO1